## Isomers of C13H16O2 (computed, isolated molecules, 298.15 K, ±1 kJ/mol)

isomer,relative enthalpy (kJ/mol)
CC(=O)O[C@H]1CC[C@@H](c2ccccc2)C1,3
CC(=O)O[C@H]1CC[C@H](c2ccccc2)C1,0